Enthalpies of isomers (computed, isolated molecules, 298.15 K)

C12H17BrN2O2S2 (±1.2 kJ/mol):

| isomer | enthalpy above the lowest of these (kJ/mol) |
| --- | --- |
| CC(C)(C)[C@H]1CS[C@@H](OC(=O)c2ccsn2)N[C@@H]1Br | 10.5 |
| CC(C)(C)[C@H]1CS[C@H](OC(=O)c2ccsn2)N[C@H]1Br | 16.3 |
| CC(C)(C)[C@H]1CS[C@H](OC(=O)c2ccsn2)N[C@@H]1Br | 2.7 |
| CC(C)(C)[C@H]1CS[C@@H](OC(=O)c2ccsn2)N[C@H]1Br | 0.0 |

C10H14O3 (±2 kJ/mol):

| isomer | enthalpy above the lowest of these (kJ/mol) |
| --- | --- |
| C=CC(C=C)OC/C=C/C(=O)OC | 0.0 |
| C=CCCOCOCc1ccco1 | 2.4 |

C5H8BF3O3 (±2 kJ/mol):

| isomer | enthalpy above the lowest of these (kJ/mol) |
| --- | --- |
| O=CC[C@H](CB(O)O)C(F)(F)F | 0.0 |
| OB(O)[C@H]1CC[C@H]1OC(F)(F)F | 62.2 |

C6H13F2NO2Si (±2 kJ/mol):

| isomer | enthalpy above the lowest of these (kJ/mol) |
| --- | --- |
| C[Si](C)(C)N[C@H](C(=O)O)C(F)F | 0.0 |
| C[Si](C)(C)[C@H](NC(F)F)C(=O)O | 49.9 |

C10H6BrNO2 (±3 kJ/mol):

| isomer | enthalpy above the lowest of these (kJ/mol) |
| --- | --- |
| O=C(O)c1ccc2ccncc2c1Br | 38.5 |
| O=C(O)c1ccc2ccc(Br)cc2n1 | 0.0 |

C4H7BrO (±0.7 kJ/mol):

| isomer | enthalpy above the lowest of these (kJ/mol) |
| --- | --- |
| CCO/C=C\Br | 2.2 |
| CCO/C=C/Br | 0.0 |